Reaction thermochemistry (calculated, isolated molecules, 298.15 K, ±3 kJ/mol):

reaction: type, heat of reaction (kJ/mol)
ONc1cc(F)c(Cl)nn1 + Cl ⇌ ONc1cc(F)cnn1 + ClCl: reverse of the chlorination of the aromatic ring, 111.7
ONc1nncc(F)c1Cl + Cl ⇌ ONc1cc(F)cnn1 + ClCl: reverse of the chlorination of the aromatic ring, 102.4
O=[N+]([O-])c1nnc(NO)cc1F + O ⇌ ONc1cc(F)cnn1 + O[N+](=O)[O-]: reverse of the nitration of the aromatic ring with nitric acid, 85.6
O=[N+]([O-])c1c(F)cnnc1NO + O ⇌ ONc1cc(F)cnn1 + O[N+](=O)[O-]: reverse of the nitration of the aromatic ring with nitric acid, 76.9